Conformers, calculated (gas phase, atoms numbered as in the SMILES, hydrogens last, ±0.4 kJ/mol)

C#CCSSCC(F)F

| conformer | shape | energy above the lowest (kJ/mol) |
| --- | --- | --- |
| 1 | C2-C3-S4-S5 -69°; C3-S4-S5-C6 90°; S4-S5-C6-C7 73°; S5-C6-C7-F8 -174° | 0.0 |
| 2 | C2-C3-S4-S5 56°; C3-S4-S5-C6 92°; S4-S5-C6-C7 -88°; S5-C6-C7-F8 72° | 3.3 |
| 3 | C2-C3-S4-S5 -178°; C3-S4-S5-C6 87°; S4-S5-C6-C7 73°; S5-C6-C7-F8 68° | 4.4 |
| 4 | C2-C3-S4-S5 62°; C3-S4-S5-C6 86°; S4-S5-C6-C7 73°; S5-C6-C7-F8 -173° | 5.0 |
| 5 | C2-C3-S4-S5 177°; C3-S4-S5-C6 -96°; S4-S5-C6-C7 60°; S5-C6-C7-F8 60° | 5.5 |

C#CCSSCOC

| conformer | shape | energy above the lowest (kJ/mol) |
| --- | --- | --- |
| 1 | C2-C3-S4-S5 59°; C3-S4-S5-C6 80°; S4-S5-C6-O7 -70°; S5-C6-O7-C8 -68° | 0.0 |
| 2 | C2-C3-S4-S5 176°; C3-S4-S5-C6 83°; S4-S5-C6-O7 -72°; S5-C6-O7-C8 -71° | 1.8 |
| 3 | C2-C3-S4-S5 -66°; C3-S4-S5-C6 92°; S4-S5-C6-O7 100°; S5-C6-O7-C8 -70° | 3.0 |
| 4 | C2-C3-S4-S5 -67°; C3-S4-S5-C6 94°; S4-S5-C6-O7 72°; S5-C6-O7-C8 69° | 4.2 |
| 5 | C2-C3-S4-S5 -179°; C3-S4-S5-C6 -85°; S4-S5-C6-O7 72°; S5-C6-O7-C8 -179° | 8.0 |

C#CCSSC[SiH3]

| conformer | shape | energy above the lowest (kJ/mol) |
| --- | --- | --- |
| 1 | C2-C3-S4-S5 67°; C3-S4-S5-C6 -91°; S4-S5-C6-Si7 173° | 0.0 |
| 2 | C2-C3-S4-S5 -69°; C3-S4-S5-C6 90°; S4-S5-C6-Si7 179° | 0.1 |
| 3 | C2-C3-S4-S5 69°; C3-S4-S5-C6 -91°; S4-S5-C6-Si7 -73° | 1.4 |
| 4 | C2-C3-S4-S5 178°; C3-S4-S5-C6 -85°; S4-S5-C6-Si7 -179° | 3.5 |
| 5 | C2-C3-S4-S5 -65°; C3-S4-S5-C6 -85°; S4-S5-C6-Si7 -178° | 4.3 |

C#CCSSCc1ccc(C#N)cc1

| conformer | shape | energy above the lowest (kJ/mol) |
| --- | --- | --- |
| 1 | C2-C3-S4-S5 179°; C3-S4-S5-C6 -91°; S4-S5-C6-C7 59°; S5-C6-C7-C8 77° | 0.0 |
| 2 | C2-C3-S4-S5 -172°; C3-S4-S5-C6 91°; S4-S5-C6-C7 -59°; S5-C6-C7-C8 -79° | 0.0 |
| 3 | C2-C3-S4-S5 -56°; C3-S4-S5-C6 -90°; S4-S5-C6-C7 59°; S5-C6-C7-C8 -105° | 0.7 |
| 4 | C2-C3-S4-S5 74°; C3-S4-S5-C6 -87°; S4-S5-C6-C7 -57°; S5-C6-C7-C8 99° | 0.7 |
| 5 | C2-C3-S4-S5 -64°; C3-S4-S5-C6 92°; S4-S5-C6-C7 -174°; S5-C6-C7-C8 86° | 4.5 |